Distorted molecules, calculated positions (Å) and forces (kJ/mol/Å, ±0.9). Atoms in the order of the SMILES, hydrogens last

# COc1ccc(CC(=O)CN)cc1

Energy above the relaxed shape: 184.7 kJ/mol

Positions:
C1 0.815 0.873 -4.276
O2 0.944 1.620 -3.096
C3 0.239 1.141 -2.067
C4 -0.374 -0.055 -2.030
C5 -0.902 -0.529 -0.686
C6 -0.898 0.281 0.335
C7 -1.461 -0.174 1.645
C8 -0.461 -0.383 2.745
O9 -0.151 0.417 3.523
C10 0.282 -1.804 2.582
N11 1.440 -1.844 3.429
C12 -0.210 1.550 0.276
C13 0.346 1.938 -0.798
H14 1.273 1.339 -5.070
H15 -0.200 0.663 -4.549
H16 1.276 -0.035 -4.182
H17 -0.500 -0.691 -2.851
H18 -1.477 -1.425 -0.794
H19 -2.041 -1.102 1.524
H20 -2.198 0.632 2.105
H21 0.581 -1.921 1.593
H22 -0.462 -2.555 2.786
H23 2.129 -1.194 3.227
H24 1.106 -1.697 4.468
H25 -0.284 2.106 1.210
H26 0.923 2.888 -0.889

Forces:
C1 -126.4 44.0 67.5
O2 -11.8 88.4 -62.4
C3 95.8 86.7 249.4
C4 -105.4 -73.4 330.4
C5 22.2 -12.0 -572.6
C6 54.7 121.3 280.0
C7 -276.1 163.7 141.6
C8 20.9 -409.1 -404.1
O9 95.9 262.8 295.4
C10 -29.4 257.2 206.4
N11 -232.2 -224.7 365.2
C12 -295.5 -213.6 463.6
C13 270.9 188.1 -624.8
H14 98.7 154.2 -139.9
H15 -76.9 21.1 2.2
H16 123.7 -244.1 49.7
H17 -1.8 -68.3 -91.1
H18 -2.5 -51.6 61.2
H19 18.5 28.6 -10.0
H20 116.4 -135.5 -110.3
H21 33.5 -3.4 -186.5
H22 -4.9 -52.2 37.4
H23 104.7 149.7 -49.1
H24 116.9 -19.1 -273.8
H25 48.8 19.9 -34.8
H26 -58.6 -78.7 9.5

Bond to hydrogen, length, relaxed length, force on H away from its neighbour:
C1–H14 1.028 1.086 221.9
C1–H15 1.072 1.093 68.1
C1–H16 1.023 1.091 277.1
C4–H17 1.046 1.078 113.2
C5–H18 1.070 1.083 38.4
C7–H19 1.101 1.090 -32.8
C7–H20 1.185 1.089 -207.4
C10–H21 1.040 1.092 187.4
C10–H22 1.077 1.094 46.9
N11–H23 0.969 1.012 185.2
N11–H24 1.101 1.012 -296.3
C12–H25 1.089 1.083 -23.0
C13–H26 1.115 1.081 -98.1

# N#C[C@@](N)(CCCO)[C@H]1CO1

Energy above the relaxed shape: 57.0 kJ/mol

Positions:
N1 0.684 -0.628 -2.780
C2 0.418 -0.808 -1.549
C3 0.143 -0.976 -0.101
N4 1.254 -1.612 0.596
C5 -0.155 0.399 0.507
C6 1.009 1.377 0.431
C7 0.605 2.766 0.894
O8 -0.437 3.322 0.108
C9 -1.059 -1.875 0.094
C10 -2.018 -2.186 -0.961
O11 -1.007 -3.130 -0.574
H12 2.114 -1.103 0.442
H13 1.387 -2.547 0.228
H14 -0.427 0.233 1.551
H15 -1.018 0.827 -0.003
H16 1.380 1.439 -0.596
H17 1.837 1.036 1.057
H18 0.211 2.723 1.910
H19 1.476 3.425 0.905
H20 -0.093 3.488 -0.772
H21 -1.371 -1.930 1.131
H22 -3.025 -2.464 -0.685
H23 -1.883 -1.762 -1.947

Forces:
N1 -180.2 -121.5 838.0
C2 180.9 122.0 -842.5
C3 0.9 0.3 8.3
N4 0.5 -3.0 -2.3
C5 2.6 4.7 -3.2
C6 -2.4 -0.9 -1.0
C7 -1.7 -0.1 2.8
O8 0.8 -0.6 1.0
C9 -2.9 -3.4 -2.8
C10 1.2 -0.2 -0.7
O11 -0.7 0.9 0.8
H12 0.7 0.8 -0.4
H13 -0.7 1.8 0.8
H14 -0.1 -1.3 1.5
H15 -0.2 0.2 -0.1
H16 0.1 -0.9 -0.3
H17 0.5 0.1 0.4
H18 0.2 0.4 -0.6
H19 0.5 0.5 -0.4
H20 0.2 0.0 -1.4
H21 0.0 0.2 1.1
H22 -0.3 -0.2 0.4
H23 0.2 0.2 0.5

Bond to hydrogen, length, relaxed length, force on H away from its neighbour:
N4–H12 1.011 1.011 1.1
N4–H13 1.014 1.014 -2.0
C5–H14 1.092 1.092 1.7
C5–H15 1.090 1.090 0.3
C6–H16 1.094 1.094 0.3
C6–H17 1.093 1.093 0.6
C7–H18 1.091 1.091 -0.6
C7–H19 1.092 1.092 0.7
O8–H20 0.959 0.959 1.4
C9–H21 1.084 1.084 1.0
C10–H22 1.081 1.081 0.4
C10–H23 1.082 1.082 -0.4

# N[C@@H](F)CCl

Energy above the relaxed shape: 14.4 kJ/mol

Positions:
N1 0.379 -0.491 -1.222
C2 -0.116 -0.560 0.094
F3 0.812 -1.107 0.996
C4 -0.531 0.792 0.625
Cl5 0.800 1.971 0.540
H6 0.633 -1.402 -1.572
H7 1.173 0.130 -1.284
H8 -0.910 -1.173 0.123
H9 -1.350 1.185 0.032
H10 -0.821 0.709 1.667

Forces:
N1 5.7 3.8 -4.6
C2 263.8 211.1 -11.8
F3 7.2 -1.4 5.6
C4 7.3 5.2 -0.2
Cl5 -1.1 0.4 0.0
H6 -0.3 0.8 0.7
H7 0.8 0.3 -0.9
H8 -281.7 -220.4 11.3
H9 -1.7 0.7 -1.1
H10 0.2 -0.5 0.8

Bond to hydrogen, length, relaxed length, force on H away from its neighbour:
N1–H6 1.008 1.008 -1.0
N1–H7 1.010 1.010 0.9
C2–H8 1.004 1.090 357.8
C4–H9 1.085 1.085 2.1
C4–H10 1.085 1.085 0.8

# CN(C)[C@@H](CC#N)CC=O

Energy above the relaxed shape: 40.6 kJ/mol

Positions:
C1 1.320 -1.112 -1.326
N2 0.822 0.050 -0.611
C3 1.744 0.517 0.310
C4 -0.514 -0.199 -0.112
C5 -0.600 -1.184 1.039
C6 -1.967 -1.495 1.376
N7 -3.064 -1.788 1.643
C8 -1.207 1.114 0.275
C9 -0.991 2.099 -0.792
O10 -0.523 3.231 -0.599
H11 1.595 -1.977 -0.730
H12 2.269 -0.834 -1.894
H13 0.611 -1.466 -2.090
H14 1.371 1.474 0.801
H15 2.690 0.810 -0.238
H16 1.980 -0.168 1.132
H17 -1.065 -0.618 -0.951
H18 -0.077 -2.155 0.824
H19 -0.126 -0.827 1.897
H20 -2.248 0.963 0.461
H21 -0.748 1.493 1.230
H22 -1.280 1.796 -1.825

Forces:
C1 121.9 35.1 -166.8
N2 -128.7 -134.5 -155.5
C3 170.3 266.6 143.3
C4 -55.9 36.8 -25.4
C5 27.7 -173.0 -94.9
C6 -147.8 -61.4 41.4
N7 91.5 36.1 -27.4
C8 156.8 -17.5 143.9
C9 70.4 258.1 -58.8
O10 -78.5 -195.0 -34.8
H11 -2.1 -15.2 54.3
H12 -111.5 -17.4 72.2
H13 4.4 29.4 31.7
H14 44.3 -105.3 -61.8
H15 -86.9 -43.8 72.8
H16 22.7 -22.0 -2.8
H17 -8.9 -10.1 -11.3
H18 -48.2 78.0 -10.1
H19 73.4 82.3 137.1
H20 -75.9 -19.6 0.0
H21 -49.7 -14.5 -84.4
H22 10.8 6.5 37.2

Bond to hydrogen, length, relaxed length, force on H away from its neighbour:
C1–H11 1.086 1.100 41.4
C1–H12 1.140 1.087 -133.0
C1–H13 1.101 1.088 -34.3
C3–H14 1.138 1.087 -129.7
C3–H15 1.132 1.089 -119.2
C3–H16 1.096 1.099 16.5
C4–H17 1.088 1.093 17.1
C5–H18 1.124 1.090 -87.9
C5–H19 1.043 1.090 174.3
C8–H20 1.068 1.094 76.7
C8–H21 1.125 1.089 -96.8
C9–H22 1.115 1.104 -39.0

# CS[C@@H](O)[C@@H](O)CC(=O)O

Energy above the relaxed shape: 109.4 kJ/mol

Positions:
C1 0.063 -0.369 -3.404
S2 0.687 0.410 -1.832
C3 0.038 -0.851 -0.781
O4 0.693 -2.090 -0.909
C5 0.194 -0.476 0.705
O6 1.543 -0.244 0.908
C7 -0.549 0.733 1.000
C8 -0.460 1.199 2.462
O9 0.343 0.718 3.337
O10 -1.338 2.201 2.849
H11 0.412 0.252 -4.129
H12 -1.045 -0.407 -3.425
H13 0.466 -1.394 -3.476
H14 -0.942 -1.106 -1.034
H15 1.632 -1.931 -0.545
H16 -0.197 -1.316 1.390
H17 1.723 -0.102 1.877
H18 -0.170 1.646 0.464
H19 -1.730 0.744 0.792
H20 -1.224 2.309 3.777

Forces:
C1 -95.9 -154.3 261.4
S2 -32.9 -1.1 -131.0
C3 155.0 -116.7 187.9
O4 253.3 -5.8 29.2
C5 -97.3 -140.0 37.0
O6 156.7 -5.3 130.1
C7 -358.0 403.7 131.2
C8 175.0 -109.8 340.3
O9 -261.0 150.5 -319.2
O10 73.6 -151.9 -233.9
H11 90.4 142.4 -219.2
H12 64.1 12.3 12.5
H13 -9.5 59.2 -3.0
H14 -174.1 16.3 -26.0
H15 -198.1 -40.1 -81.7
H16 53.9 83.1 -121.7
H17 -55.9 -20.2 -132.9
H18 -23.3 -94.2 2.6
H19 247.5 -39.6 15.9
H20 36.6 11.5 120.4

Bond to hydrogen, length, relaxed length, force on H away from its neighbour:
C1–H11 1.016 1.087 274.4
C1–H12 1.109 1.088 -64.7
C1–H13 1.104 1.086 -58.3
C3–H14 1.044 1.090 165.8
O4–H15 1.020 0.965 -217.9
C5–H16 1.152 1.096 -151.2
O6–H17 0.996 0.963 -142.3
C7–H18 1.125 1.092 -85.6
C7–H19 1.199 1.091 -246.9
O10–H20 0.941 0.966 124.5

# N[C@@](O)([SiH3])COc1ccccc1

Energy above the relaxed shape: 513.3 kJ/mol

Positions:
N1 -0.713 -2.714 -2.082
C2 0.093 -1.818 -1.468
O3 1.187 -2.621 -0.663
Si4 1.245 -0.997 -2.837
C5 -0.432 -0.834 -0.503
O6 0.358 -0.085 0.114
C7 0.095 0.837 0.920
C8 -1.353 1.122 1.410
C9 -1.558 2.042 2.072
C10 -0.535 2.780 2.892
C11 0.744 2.541 2.581
C12 0.960 1.658 1.540
H13 -0.260 -3.342 -2.792
H14 -1.339 -3.215 -1.422
H15 1.832 -1.956 -0.137
H16 1.452 -1.891 -4.069
H17 2.525 -0.286 -2.327
H18 0.341 0.153 -3.457
H19 -1.135 -1.382 0.078
H20 -1.205 -0.366 -1.276
H21 -2.090 0.616 0.815
H22 -2.612 2.178 2.352
H23 -0.804 3.542 3.647
H24 1.545 3.018 3.047
H25 1.955 1.368 1.436

Forces:
N1 -197.9 -169.4 -31.2
C2 643.3 15.9 3.8
O3 138.8 202.2 122.0
Si4 -92.7 155.0 -79.9
C5 -812.6 -296.4 -547.5
O6 681.5 18.2 -53.2
C7 -562.8 424.6 480.6
C8 619.1 -1402.6 -1318.6
C9 -362.4 1414.6 1320.1
C10 -219.1 51.3 -42.0
C11 -167.5 3.8 -39.8
C12 227.4 -183.4 -67.7
H13 -68.3 100.7 135.7
H14 70.4 18.3 -84.2
H15 -230.2 -196.8 -179.2
H16 9.4 21.4 105.5
H17 -90.1 -83.4 -27.9
H18 87.0 -90.0 57.8
H19 -51.4 -61.9 139.4
H20 111.7 48.1 146.2
H21 -50.2 -33.3 27.4
H22 38.0 67.5 -1.8
H23 -13.5 -70.8 -58.2
H24 110.6 56.4 64.6
H25 181.8 -9.7 -71.7

Bond to hydrogen, length, relaxed length, force on H away from its neighbour:
N1–H13 1.051 1.011 -181.4
N1–H14 1.038 1.014 -104.8
O3–H15 1.065 0.963 -350.7
Si4–H16 1.536 1.477 -95.8
Si4–H17 1.550 1.473 -121.8
Si4–H18 1.589 1.475 -137.2
C5–H19 1.064 1.097 142.0
C5–H20 1.189 1.092 -148.7
C8–H21 1.074 1.078 35.0
C9–H22 1.099 1.081 -28.5
C10–H23 1.106 1.080 -85.2
C11–H24 1.042 1.081 139.7
C12–H25 1.042 1.080 183.5